Electron affinities of radicals (calculated, gas phase, 298.15 K, machine-learned potential, ±3 kJ/mol)

radical: anion | electron affinity (kJ/mol)
CSC(OC(=O)c1nsnc1Cl)[Si](C)(C)CC=N[O]: CSC(OC(=O)c1nsnc1Cl)[Si](C)(C)CC=N[O-] | 222